# Electron affinities of radicals (computed, gas phase, 298.15 K, ±0.5 kcal/mol)

| radical | anion | electron affinity (kcal/mol) |
| --- | --- | --- |
| Cc1cc(C[NH])n[nH]1 | Cc1cc(C[NH-])n[nH]1 | 17.7 |
| CN[N]C(c1cnncn1)c1ncnc(CNC(C)C)n1 | CN[N-]C(c1cnncn1)c1ncnc(CNC(C)C)n1 | 34.9 |
| CC(=O)[C]1CC(C2CC2)C(=O)O1 | CC(=O)[C-]1CC(C2CC2)C(=O)O1 | 41.5 |
| CB(C)Cc1ccc([NH])cc1 | CB(C)Cc1ccc([NH-])cc1 | 42.1 |
| CC(=O)C1C[C](C2CC2)C(=O)O1 | CC(=O)C1C[C-](C2CC2)C(=O)O1 | 44.3 |
| C=COC([CH]C#N)C=COc1ccccc1 | C=COC(C=COc1ccccc1)[CH-]C#N | 47.3 |
| CN(C)c1cccc(NC(=O)[CH]CO)c1 | CN(C)c1cccc(NC(=O)[CH-]CO)c1 | 48.0 |
| C=COC(S)C=C[CH]C(=O)O | C=COC(S)C=C[CH-]C(=O)O | 52.0 |
| [CH2]C(=O)C1CC(C2CC2)C(=O)O1 | [CH2-]C(=O)C1CC(C2CC2)C(=O)O1 | 56.2 |
| [CH2]C(=O)c1cnc(Br)cn1 | [CH2-]C(=O)c1cnc(Br)cn1 | 57.0 |
| CC1=CC(CN)=N[N]1 | Cc1cc(CN)n[n-]1 | 64.3 |
| CN(C)c1cccc([N]C(=O)CCO)c1 | CN(C)c1cccc([N-]C(=O)CCO)c1 | 67.4 |
| C=COC([S])C=CCC(=O)O | C=COC([S-])C=CCC(=O)O | 69.8 |
| Cc1cccc(C(=O)[N]CCl)c1 | Cc1cccc(C(=O)[N-]CCl)c1 | 79.4 |
| C[Si](C)(C)C1=N[N]C=N1 | C[Si](C)(C)c1nc[n-]n1 | 79.7 |
| C=COC(S)C=CCC([O])=O | C=COC(S)C=CCC(=O)[O-] | 89.1 |